**Calculated reaction enthalpies from bond strengths (isolated molecules, 298.15 K, bond dissociation enthalpies in kJ/mol, machine-learned potential, ±2 kJ/mol)**

O=CNC(B(O)O)C(=O)O + O → O=C(O)C(NO)B(O)O + C=O
Broken: N-C in O=CNC(B(O)O)C(=O)O 398.9, O-H in O 496.4
Formed: N-O in O=C(O)C(NO)B(O)O 248.2, C-H in C=O 368.5
ΔH = 895.3 - 616.7 = 278.6 kJ/mol